# Calculated bonds broken and formed (isolated molecules, 298.15 K, bond dissociation enthalpies in kJ/mol, machine-learned potential, ±2 kJ/mol)

CC(=O)C(C)CCO + OO -> CO + CC(=O)C(O)CCO: ΔH -210.9 kJ/mol
  broken: C-C in CC(=O)C(C)CCO 337.8, O-O in OO 209.5
  formed: C-O in CO 384.1, C-O in CC(=O)C(O)CCO 374.1

N#CCC(=O)C=CCF + [H][H] -> C=CC(=O)CC#N + CF: ΔH -21.7 kJ/mol
  broken: C-C in N#CCC(=O)C=CCF 429.0, H-H in [H][H] 435.4
  formed: C-H in C=CC(=O)CC#N 463.4, C-H in CF 422.7

CC(=O)SCc1ccc(C)cc1 + Cl -> Cc1ccc(CCl)cc1 + CC(=O)S: ΔH 35.2 kJ/mol
  broken: C-S in CC(=O)SCc1ccc(C)cc1 274.2, Cl-H in Cl 431.1
  formed: C-Cl in Cc1ccc(CCl)cc1 299.6, S-H in CC(=O)S 370.5